Conformers (computed, isolated molecules, atoms numbered as in the SMILES, hydrogens last, ±0.4 kJ/mol)

**N#C[C@H]1CCOCN1**

conformer	shape	ΔE (kJ/mol)
1	C2 on C3 equatorial	0.00
2	C2 on C3 equatorial	12.34
3	differs in other angles	25.40

**N#C[C@H]1CCS[C@H]2CCC[C@H]12**

conformer	shape	ΔE (kJ/mol)
1	C2 on C3 equatorial; C8 on C7 equatorial; C10 on C11 equatorial	0.00
2	differs in other angles	20.27

**N#C[C@H]1CCS[C@H]2CCC[C@@H]12**

conformer	shape	ΔE (kJ/mol)
1	C2 on C3 equatorial; C8 on C7 equatorial; C10 on C11 axial	0.00
2	C2 on C3 axial; C8 on C7 axial; C10 on C11 equatorial	4.64
3	differs in other angles	18.53

**N#C[C@H]1CCSCCc2cc(C#Cc3nonc3C=O)ncc21**

conformer	shape	ΔE (kJ/mol)
1	N17-C18-C19-O20 -176°	0.00
2	N17-C18-C19-O20 -179°	8.61
3	N17-C18-C19-O20 180°	9.01
4	N17-C18-C19-O20 -180°	9.10
5	N17-C18-C19-O20 180°	11.39

**N#C[C@H]1CCSCN1**

conformer	shape	ΔE (kJ/mol)
1	C2 on C3 axial	0.00
2	C2 on C3 equatorial	0.81
3	C2 on C3 axial	3.85
4	C2 on C3 equatorial	10.89
5	differs in other angles	25.05

**N#C[C@H]1CCc2c(C(=O)Nc3nccnc3S(N)(=O)=O)cncc21**

conformer	shape	ΔE (kJ/mol)
1	C6-C7-C8-O9 40°; C7-C8-N10-C11 -179°; C8-N10-C11-N12 132°; N15-C16-S17-N18 -81°; C16-S17-N18-H33 -58°; hydrogen bond N18-H···O9 1.99 Å	0.00
2	C6-C7-C8-O9 -34°; C7-C8-N10-C11 -180°; C8-N10-C11-N12 132°; N15-C16-S17-N18 -82°; C16-S17-N18-H33 -87°; hydrogen bond N18-H···O9 2.12 Å	10.74
3	C6-C7-C8-O9 -24°; C7-C8-N10-C11 178°; C8-N10-C11-N12 -3°; N15-C16-S17-N18 54°; C16-S17-N18-H33 -100°; hydrogen bond N10-H···O20 1.86 Å	13.47
4	C6-C7-C8-O9 20°; C7-C8-N10-C11 -178°; C8-N10-C11-N12 16°; N15-C16-S17-N18 -58°; C16-S17-N18-H33 -126°; hydrogen bond N10-H···O20 1.86 Å	16.45
5	C6-C7-C8-O9 -152°; C7-C8-N10-C11 -180°; C8-N10-C11-N12 23°; N15-C16-S17-N18 -54°; C16-S17-N18-H33 -125°; hydrogen bond N10-H···O20 1.89 Å	16.87